## Enthalpies of isomers, calculated (isolated molecules, 298.15 K, machine-learned potential, ±0.3 kcal/mol)

### C8H14Cl2OS

{"isomer": "CCO[C@]1(C)CS[C@@H](Cl)[C@@H](Cl)C1", "relative_enthalpy_kcal_per_mol": 3.7}
{"isomer": "CCO[C@]1(C)CS[C@H](Cl)[C@H](Cl)C1", "relative_enthalpy_kcal_per_mol": 2.1}
{"isomer": "CCO[C@]1(C)CS[C@@H](Cl)[C@H](Cl)C1", "relative_enthalpy_kcal_per_mol": 0.9}
{"isomer": "CCO[C@]1(C)CS[C@H](Cl)[C@@H](Cl)C1", "relative_enthalpy_kcal_per_mol": 0.0}

### C6H14OSi

{"isomer": "COC[SiH2]CC1CC1", "relative_enthalpy_kcal_per_mol": 45.6}
{"isomer": "COCC[SiH2]C1CC1", "relative_enthalpy_kcal_per_mol": 41.2}
{"isomer": "OC[C@H]([SiH3])CC1CC1", "relative_enthalpy_kcal_per_mol": 40.8}
{"isomer": "CC(C)[SiH2]C[C@H]1CO1", "relative_enthalpy_kcal_per_mol": 35.7}
{"isomer": "C=CC[SiH2]CCCO", "relative_enthalpy_kcal_per_mol": 25.6}
{"isomer": "C=C(C)CO[SiH2]CC", "relative_enthalpy_kcal_per_mol": 0.0}